# Computed isomers (isolated molecules, 298.15 K)

## C7H16N2O2 (±2 kJ/mol)

isomer,ΔH relative to the lowest isomer listed (kJ/mol)
CN(C)COC(=N)CCCO,0.0
CN(C)[C@H]1CN(CO)CCO1,39.2

## C10H11FO2 (±2 kJ/mol)

isomer,ΔH relative to the lowest isomer listed (kJ/mol)
CC1(c2ccc(F)cc2)OCCO1,87.0
COc1ccc(CC(=O)CF)cc1,110.0
O=C(CCCO)c1ccc(F)cc1,56.4
C=C[C@H](F)OC/C=C/c1ccco1,238.7
C=C(CO/C=C/CF)c1ccco1,260.3
CC(=O)O[C@H](C)c1ccc(F)cc1,0.0

## C8H11NO3 (±2 kJ/mol)

isomer,ΔH relative to the lowest isomer listed (kJ/mol)
NC[C@H](Cc1ccco1)C(=O)O,7.2
O=C(O)[C@H]1CC(=O)N(C2CC2)C1,0.0
C#CN1CCO[C@H](OC(C)=O)C1,214.4
C=CCOC(=O)/C=C\NC(C)=O,17.5
NC(=O)[C@H](CO)Cc1ccco1,7.6
CC(=O)O[C@H](N)Cc1ccco1,12.4

## C9H10O3S (±1 kJ/mol)

isomer,ΔH relative to the lowest isomer listed (kJ/mol)
C=C/C=C(\C(=O)C#CC)S(C)(=O)=O,0.0
C=C/C=C(/C(=O)C#CC)S(C)(=O)=O,0.6

## C9H12FNOS (±2 kJ/mol)

isomer,ΔH relative to the lowest isomer listed (kJ/mol)
C[S@](=O)C[C@@H](N)c1ccc(F)cc1,85.0
CSC[C@](N)(O)c1ccc(F)cc1,0.0
CN(CCF)C(=O)Cc1cccs1,27.8
C[S@](=O)[C@@H](N)Cc1ccc(F)cc1,77.2

## C9H13NO (±2 kJ/mol)

isomer,ΔH relative to the lowest isomer listed (kJ/mol)
CC[C@H]1CC[C@H](CC#N)C1=O,0.0
CC(C)(C)c1nc2c(o1)CC2,197.1
NCCc1cccc(CO)c1,17.7
CC(C)c1ncccc1CO,12.1
N#CCCO/C=C/C1CCC1,190.4
CC(C)c1cc(CO)ccn1,6.3

## C9H13NO3 (±1 kJ/mol)

isomer,ΔH relative to the lowest isomer listed (kJ/mol)
CC(=O)C/C=C\C(=O)CNC(C)=O,0.5
CC(=O)C/C=C/C(=O)CNC(C)=O,0.0

## C10H12OS (±0.9 kJ/mol)

isomer,ΔH relative to the lowest isomer listed (kJ/mol)
OCc1cccc(/C=C/CS)c1,0.0
OCc1cccc(/C=C\CS)c1,8.9